Calculated positions (Å), a relaxed molecule. Atoms in the order of the SMILES, hydrogens last

| atom | x (Å) | y (Å) | z (Å) |
| --- | --- | --- | --- |
| C1 | -1.318 | 1.571 | -1.587 |
| C2 | -1.514 | 0.248 | -0.864 |
| N3 | -0.295 | -0.232 | -0.238 |
| C4 | 0.117 | 0.260 | 0.947 |
| O5 | -0.496 | 1.085 | 1.602 |
| C6 | 1.434 | -0.282 | 1.474 |
| O7 | 2.032 | -1.246 | 0.608 |
| N8 | 1.915 | -2.554 | 1.198 |
| O9 | 2.346 | -3.368 | 0.484 |
| H10 | -0.587 | 1.472 | -2.389 |
| H11 | -0.969 | 2.327 | -0.886 |
| H12 | -2.259 | 1.907 | -2.019 |
| H13 | -1.857 | -0.524 | -1.549 |
| H14 | -2.258 | 0.359 | -0.079 |
| H15 | 0.328 | -0.842 | -0.735 |
| H16 | 2.129 | 0.546 | 1.585 |
| H17 | 1.253 | -0.728 | 2.451 |

SMILES: CCNC(=O)CON=O